# Computed effects of one substituent (isolated molecules, 298.15 K, machine-learned potential, ±2 kJ/mol)

## Bond dissociation enthalpy

{"substituent": "2-thienyl", "molecule": "N#CCCC(=O)c1cccs1", "product": "N#CC[CH]C(=O)c1cccs1 + [H]", "bond_dissociation_enthalpy_kj_per_mol": 394.0}
{"substituent": "methoxy", "molecule": "COC(=O)CCC#N", "product": "COC(=O)[CH]CC#N + [H]", "bond_dissociation_enthalpy_kj_per_mol": 402.3}
{"substituent": "vinyl", "molecule": "C=CC(=O)CCC#N", "product": "C=CC(=O)[CH]CC#N + [H]", "bond_dissociation_enthalpy_kj_per_mol": 394.9}
{"substituent": "acetoxy", "molecule": "CC(=O)OC(=O)CCC#N", "product": "CC(=O)OC(=O)[CH]CC#N + [H]", "bond_dissociation_enthalpy_kj_per_mol": 396.4}
{"substituent": "ethyl", "molecule": "CCC(=O)CCC#N", "product": "CCC(=O)[CH]CC#N + [H]", "bond_dissociation_enthalpy_kj_per_mol": 393.7}
{"substituent": "bromo", "molecule": "N#CCCC(=O)Br", "product": "N#CC[CH]C(=O)Br + [H]", "bond_dissociation_enthalpy_kj_per_mol": 398.1}
{"substituent": "2-hydroxyethyl", "molecule": "N#CCCC(=O)CCO", "product": "N#CC[CH]C(=O)CCO + [H]", "bond_dissociation_enthalpy_kj_per_mol": 392.9}
{"substituent": "H", "molecule": "N#CCCC=O", "product": "N#CC[CH]C=O + [H]", "bond_dissociation_enthalpy_kj_per_mol": 388.9}

{"substituent": "nitro", "molecule": "O=C(C[N+](=O)[O-])NCCc1ccccc1", "product": "O=C([CH][N+](=O)[O-])NCCc1ccccc1 + [H]", "bond_dissociation_enthalpy_kj_per_mol": 404.0}
{"substituent": "carbamoyl", "molecule": "NC(=O)CC(=O)NCCc1ccccc1", "product": "NC(=O)[CH]C(=O)NCCc1ccccc1 + [H]", "bond_dissociation_enthalpy_kj_per_mol": 390.9}
{"substituent": "cyclopropyl", "molecule": "O=C(CC1CC1)NCCc1ccccc1", "product": "O=C([CH]C1CC1)NCCc1ccccc1 + [H]", "bond_dissociation_enthalpy_kj_per_mol": 382.1}
{"substituent": "methylsulfonyl", "molecule": "CS(=O)(=O)CC(=O)NCCc1ccccc1", "product": "CS(=O)(=O)[CH]C(=O)NCCc1ccccc1 + [H]", "bond_dissociation_enthalpy_kj_per_mol": 423.5}
{"substituent": "sulfooxy", "molecule": "O=C(COS(=O)(=O)O)NCCc1ccccc1", "product": "O=C([CH]OS(=O)(=O)O)NCCc1ccccc1 + [H]", "bond_dissociation_enthalpy_kj_per_mol": 380.7}
{"substituent": "methyl", "molecule": "CCC(=O)NCCc1ccccc1", "product": "C[CH]C(=O)NCCc1ccccc1 + [H]", "bond_dissociation_enthalpy_kj_per_mol": 390.8}
{"substituent": "tert-butyl", "molecule": "CC(C)(C)CC(=O)NCCc1ccccc1", "product": "CC(C)(C)[CH]C(=O)NCCc1ccccc1 + [H]", "bond_dissociation_enthalpy_kj_per_mol": 397.7}
{"substituent": "chloro", "molecule": "O=C(CCl)NCCc1ccccc1", "product": "O=C([CH]Cl)NCCc1ccccc1 + [H]", "bond_dissociation_enthalpy_kj_per_mol": 390.0}
{"substituent": "ethynyl", "molecule": "C#CCC(=O)NCCc1ccccc1", "product": "C#C[CH]C(=O)NCCc1ccccc1 + [H]", "bond_dissociation_enthalpy_kj_per_mol": 362.8}
{"substituent": "azido", "molecule": "[N-]=[N+]=NCC(=O)NCCc1ccccc1", "product": "[N-]=[N+]=N[CH]C(=O)NCCc1ccccc1 + [H]", "bond_dissociation_enthalpy_kj_per_mol": 362.7}
{"substituent": "acetamido", "molecule": "CC(=O)NCC(=O)NCCc1ccccc1", "product": "CC(=O)N[CH]C(=O)NCCc1ccccc1 + [H]", "bond_dissociation_enthalpy_kj_per_mol": 364.1}
{"substituent": "aminomethyl", "molecule": "NCCC(=O)NCCc1ccccc1", "product": "NC[CH]C(=O)NCCc1ccccc1 + [H]", "bond_dissociation_enthalpy_kj_per_mol": 400.7}
{"substituent": "methoxy", "molecule": "COCC(=O)NCCc1ccccc1", "product": "CO[CH]C(=O)NCCc1ccccc1 + [H]", "bond_dissociation_enthalpy_kj_per_mol": 373.0}
{"substituent": "acetyl", "molecule": "CC(=O)CC(=O)NCCc1ccccc1", "product": "CC(=O)[CH]C(=O)NCCc1ccccc1 + [H]", "bond_dissociation_enthalpy_kj_per_mol": 382.6}
{"substituent": "ethyl", "molecule": "CCCC(=O)NCCc1ccccc1", "product": "CC[CH]C(=O)NCCc1ccccc1 + [H]", "bond_dissociation_enthalpy_kj_per_mol": 396.2}
{"substituent": "formyl", "molecule": "O=CCC(=O)NCCc1ccccc1", "product": "O=C[CH]C(=O)NCCc1ccccc1 + [H]", "bond_dissociation_enthalpy_kj_per_mol": 376.2}
{"substituent": "H", "molecule": "CC(=O)NCCc1ccccc1", "product": "[CH2]C(=O)NCCc1ccccc1 + [H]", "bond_dissociation_enthalpy_kj_per_mol": 411.7}
{"substituent": "phenyl", "molecule": "O=C(Cc1ccccc1)NCCc1ccccc1", "product": "O=C([CH]c1ccccc1)NCCc1ccccc1 + [H]", "bond_dissociation_enthalpy_kj_per_mol": 364.8}
{"substituent": "vinyl", "molecule": "C=CCC(=O)NCCc1ccccc1", "product": "C=C[CH]C(=O)NCCc1ccccc1 + [H]", "bond_dissociation_enthalpy_kj_per_mol": 351.2}
{"substituent": "cyano", "molecule": "N#CCC(=O)NCCc1ccccc1", "product": "N#C[CH]C(=O)NCCc1ccccc1 + [H]", "bond_dissociation_enthalpy_kj_per_mol": 384.0}
{"substituent": "hydroxymethyl", "molecule": "O=C(CCO)NCCc1ccccc1", "product": "O=C([CH]CO)NCCc1ccccc1 + [H]", "bond_dissociation_enthalpy_kj_per_mol": 402.3}
{"substituent": "trifluoromethyl", "molecule": "O=C(CC(F)(F)F)NCCc1ccccc1", "product": "O=C([CH]C(F)(F)F)NCCc1ccccc1 + [H]", "bond_dissociation_enthalpy_kj_per_mol": 419.9}
{"substituent": "hydroxy", "molecule": "O=C(CO)NCCc1ccccc1", "product": "O=C([CH]O)NCCc1ccccc1 + [H]", "bond_dissociation_enthalpy_kj_per_mol": 355.4}
{"substituent": "fluoro", "molecule": "O=C(CF)NCCc1ccccc1", "product": "O=C([CH]F)NCCc1ccccc1 + [H]", "bond_dissociation_enthalpy_kj_per_mol": 398.9}
{"substituent": "methoxycarbonyl", "molecule": "COC(=O)CC(=O)NCCc1ccccc1", "product": "COC(=O)[CH]C(=O)NCCc1ccccc1 + [H]", "bond_dissociation_enthalpy_kj_per_mol": 390.0}
{"substituent": "2-hydroxyethyl", "molecule": "O=C(CCCO)NCCc1ccccc1", "product": "O=C([CH]CCO)NCCc1ccccc1 + [H]", "bond_dissociation_enthalpy_kj_per_mol": 397.6}
{"substituent": "carboxy", "molecule": "O=C(O)CC(=O)NCCc1ccccc1", "product": "O=C(O)[CH]C(=O)NCCc1ccccc1 + [H]", "bond_dissociation_enthalpy_kj_per_mol": 388.7}
{"substituent": "dimethylamino", "molecule": "CN(C)CC(=O)NCCc1ccccc1", "product": "CN(C)[CH]C(=O)NCCc1ccccc1 + [H]", "bond_dissociation_enthalpy_kj_per_mol": 375.1}
{"substituent": "mercapto", "molecule": "O=C(CS)NCCc1ccccc1", "product": "O=C([CH]S)NCCc1ccccc1 + [H]", "bond_dissociation_enthalpy_kj_per_mol": 380.6}
{"substituent": "diazomethyl", "molecule": "[N-]=[N+]=CCC(=O)NCCc1ccccc1", "product": "[N-]=[N+]=C[CH]C(=O)NCCc1ccccc1 + [H]", "bond_dissociation_enthalpy_kj_per_mol": 321.6}
{"substituent": "bromo", "molecule": "O=C(CBr)NCCc1ccccc1", "product": "O=C([CH]Br)NCCc1ccccc1 + [H]", "bond_dissociation_enthalpy_kj_per_mol": 394.4}
{"substituent": "isopropyl", "molecule": "CC(C)CC(=O)NCCc1ccccc1", "product": "CC(C)[CH]C(=O)NCCc1ccccc1 + [H]", "bond_dissociation_enthalpy_kj_per_mol": 405.3}
{"substituent": "amino", "molecule": "NCC(=O)NCCc1ccccc1", "product": "N[CH]C(=O)NCCc1ccccc1 + [H]", "bond_dissociation_enthalpy_kj_per_mol": 347.6}
{"substituent": "acetoxy", "molecule": "CC(=O)OCC(=O)NCCc1ccccc1", "product": "CC(=O)O[CH]C(=O)NCCc1ccccc1 + [H]", "bond_dissociation_enthalpy_kj_per_mol": 388.5}
{"substituent": "dimethylphosphino", "molecule": "CP(C)CC(=O)NCCc1ccccc1", "product": "CP(C)[CH]C(=O)NCCc1ccccc1 + [H]", "bond_dissociation_enthalpy_kj_per_mol": 387.6}
{"substituent": "methylthio", "molecule": "CSCC(=O)NCCc1ccccc1", "product": "CS[CH]C(=O)NCCc1ccccc1 + [H]", "bond_dissociation_enthalpy_kj_per_mol": 379.8}
{"substituent": "phosphonooxy", "molecule": "O=C(COP(=O)(O)O)NCCc1ccccc1", "product": "O=C([CH]OP(=O)(O)O)NCCc1ccccc1 + [H]", "bond_dissociation_enthalpy_kj_per_mol": 386.5}

## Proton affinity

{"substituent": "chloromethyl", "molecule": "N#Cc1ccc(COCCCl)cc1", "product": "N#Cc1ccc(C[OH+]CCCl)cc1", "proton_affinity_kj_per_mol": 804.5}
{"substituent": "methoxycarbonyl", "molecule": "COC(=O)COCc1ccc(C#N)cc1", "product": "COC(=O)C[OH+]Cc1ccc(C#N)cc1", "proton_affinity_kj_per_mol": 825.2}
{"substituent": "oxiranyl", "molecule": "N#Cc1ccc(COCC2CO2)cc1", "product": "N#Cc1ccc(C[OH+]CC2CO2)cc1", "proton_affinity_kj_per_mol": 810.9}
{"substituent": "4-pyridyl", "molecule": "N#Cc1ccc(COCc2ccncc2)cc1", "product": "N#Cc1ccc(C[OH+]Cc2ccncc2)cc1", "proton_affinity_kj_per_mol": 796.8}
{"substituent": "H", "molecule": "COCc1ccc(C#N)cc1", "product": "C[OH+]Cc1ccc(C#N)cc1", "proton_affinity_kj_per_mol": 792.8}
{"substituent": "tert-butyl", "molecule": "CC(C)(C)COCc1ccc(C#N)cc1", "product": "CC(C)(C)C[OH+]Cc1ccc(C#N)cc1", "proton_affinity_kj_per_mol": 819.5}
{"substituent": "methylsulfonyl", "molecule": "CS(=O)(=O)COCc1ccc(C#N)cc1", "product": "CS(=O)(=O)C[OH+]Cc1ccc(C#N)cc1", "proton_affinity_kj_per_mol": 778.3}